Calculated bonds broken and formed (gas phase, 298.15 K, bond dissociation enthalpies in kJ/mol, ±2 kJ/mol)

CC(O)CC(C)(C)C + Br → CC(O)Br + CC(C)(C)C
Broken: C-C in CC(O)CC(C)(C)C 353.7, Br-H in Br 364.7
Formed: C-Br in CC(O)Br 291.9, C-H in CC(C)(C)C 428.9
ΔH = 718.4 - 720.8 = -2.4 kJ/mol

CC(O)CC(F)F + C → CCC(C)O + FCF
Broken: C-C in CC(O)CC(F)F 406.0, C-H in C 438.0
Formed: C-C in CCC(C)O 377.1, C-H in FCF 425.1
ΔH = 844.0 - 802.2 = 41.8 kJ/mol

CC(O)CC(N)=O + ClCl → NC(=O)CC(O)CCl + Cl
Broken: C-H in CC(O)CC(N)=O 430.2, Cl-Cl in ClCl 242.0
Formed: C-Cl in NC(=O)CC(O)CCl 360.6, H-Cl in Cl 431.1
ΔH = 672.2 - 791.7 = -119.5 kJ/mol